Bonds broken and formed, calculated (gas phase, 298.15 K, bond dissociation enthalpies in kJ/mol, ±2 kJ/mol)

COC=CCC(=O)OC + [H][H] → COC(=O)CC=CO + C; broken O-C in COC=CCC(=O)OC 253.1, H-H in [H][H] 435.4; formed O-H in COC(=O)CC=CO 350.2, C-H in C 438.0; ΔH 688.5 - 788.2 = -99.7 kJ/mol

COC=CCC(C)C + OO → O + COC(O)=CCC(C)C; broken H-C in COC=CCC(C)C 457.5, O-O in OO 209.5; formed H-O in O 496.4, C-O in COC(O)=CCC(C)C 468.6; ΔH 667.0 - 965.0 = -298.0 kJ/mol

COC=CCC(N)=O + Cl → NC(=O)Cl + CC=COC; broken C-C in COC=CCC(N)=O 304.0, Cl-H in Cl 431.1; formed C-Cl in NC(=O)Cl 353.2, C-H in CC=COC 361.5; ΔH 735.1 - 714.7 = 20.4 kJ/mol

COC=CCCC#N + BrBr → N#CCBr + COC=CCBr; broken C-C in COC=CCCC#N 287.1, Br-Br in BrBr 192.5; formed C-Br in N#CCBr 242.7, C-Br in COC=CCBr 236.4; ΔH 479.6 - 479.1 = 0.5 kJ/mol

COC=CCOC(C)=O + [H][H] → C=CCOC(C)=O + CO; broken C-O in COC=CCOC(C)=O 426.4, H-H in [H][H] 435.4; formed C-H in C=CCOC(C)=O 465.6, O-H in CO 438.1; ΔH 861.8 - 903.7 = -41.9 kJ/mol

COC=CCS(C)(=O)=O + CCl → CCS(C)(=O)=O + COC=CCl; broken C-C in COC=CCS(C)(=O)=O 444.1, C-Cl in CCl 349.7; formed C-C in CCS(C)(=O)=O 390.5, C-Cl in COC=CCl 391.3; ΔH 793.8 - 781.8 = 12.0 kJ/mol